Relaxed molecules: calculated positions (Å); atoms in the order of the SMILES, hydrogens last

C=C(CC#N)CO/C=C/c1ccc(C#N)cc1

Positions:
C1 -3.852 2.580 0.430
C2 -2.522 2.639 0.449
C3 -1.734 3.926 0.482
C4 -2.574 5.118 0.530
N5 -3.258 6.050 0.568
C6 -1.683 1.402 0.467
O7 -0.761 1.478 -0.615
C8 0.125 0.464 -0.719
C9 0.207 -0.626 0.058
C10 1.209 -1.676 -0.138
C11 2.414 -1.462 -0.819
C12 3.323 -2.489 -1.000
C13 3.052 -3.761 -0.486
C14 3.996 -4.825 -0.668
N15 4.756 -5.685 -0.815
C16 1.867 -3.987 0.214
C17 0.962 -2.952 0.384
H18 -4.358 1.626 0.392
H19 -4.459 3.473 0.458
H20 -1.071 3.933 1.350
H21 -1.092 3.982 -0.398
H22 -2.310 0.514 0.365
H23 -1.120 1.328 1.404
H24 0.788 0.629 -1.556
H25 -0.508 -0.789 0.851
H26 2.656 -0.478 -1.195
H27 4.249 -2.315 -1.528
H28 1.662 -4.968 0.615
H29 0.040 -3.133 0.919

O=C(COC(F)(F)F)CC1CCC1

Positions:
O1 0.091 1.764 1.377
C2 -0.518 0.808 0.956
C3 -2.028 0.805 1.127
O4 -2.541 -0.505 0.858
C5 -3.875 -0.579 0.760
F6 -4.494 -0.149 1.864
F7 -4.351 0.152 -0.254
F8 -4.206 -1.839 0.557
C9 0.130 -0.349 0.247
C10 1.602 -0.135 -0.002
C11 2.038 0.930 -1.033
C12 3.169 -0.029 -1.470
C13 2.362 -1.186 -0.840
H14 -2.270 1.108 2.144
H15 -2.449 1.525 0.425
H16 -0.054 -1.249 0.842
H17 -0.408 -0.518 -0.692
H18 2.119 0.043 0.941
H19 1.289 1.033 -1.820
H20 2.304 1.914 -0.660
H21 3.404 -0.093 -2.529
H22 4.084 0.163 -0.912
H23 1.699 -1.644 -1.575
H24 2.902 -1.970 -0.312